Bonds broken and formed, calculated (gas phase, 298.15 K, bond dissociation enthalpies in kcal/mol, machine-learned potential, ±0.5 kcal/mol)

N#CCCCCCO + CCl → C + N#CCCC(Cl)CCO
Broken: H-C in N#CCCCCCO 98.5, C-Cl in CCl 83.6
Formed: H-C in C 104.7, C-Cl in N#CCCC(Cl)CCO 85.1
ΔH = 182.1 - 189.8 = -7.7 kcal/mol

N#CCCCCl + CCl → C + N#CCC(Cl)CCl
Broken: H-C in N#CCCCCl 100.0, C-Cl in CCl 83.6
Formed: H-C in C 104.7, C-Cl in N#CCC(Cl)CCl 82.8
ΔH = 183.6 - 187.5 = -3.9 kcal/mol